Computed conformers (isolated molecules, atoms numbered as in the SMILES, hydrogens last, ±0.1 kcal/mol)

C=C(C=O)/C=C\C#CC

{"conformer": "1", "shape": "C1-C2-C3-O4 -179°; C1-C2-C5-C6 -6°", "delta_e_kcal_per_mol": 0.00}
{"conformer": "2", "shape": "C1-C2-C3-O4 -27°; C1-C2-C5-C6 155°", "delta_e_kcal_per_mol": 2.46}
{"conformer": "3", "shape": "C1-C2-C3-O4 0°; C1-C2-C5-C6 -2°", "delta_e_kcal_per_mol": 2.77}

CC(=O)[C@H](C[C@H]1CO1)C(=O)O

{"conformer": "1", "shape": "C1-C2-C4-C5 -145°; C2-C4-C5-C6 171°; C4-C5-C6-C7 -137°; C2-C4-C9-O10 112°; C4-C9-O11-H21 178°", "delta_e_kcal_per_mol": 0.00}
{"conformer": "2", "shape": "C1-C2-C4-C5 -141°; C2-C4-C5-C6 67°; C4-C5-C6-C7 -85°; C2-C4-C9-O10 123°; C4-C9-O11-H21 179°", "delta_e_kcal_per_mol": 0.20}
{"conformer": "3", "shape": "C1-C2-C4-C5 178°; C2-C4-C5-C6 173°; C4-C5-C6-C7 -136°; C2-C4-C9-O10 93°; C4-C9-O11-H21 179°", "delta_e_kcal_per_mol": 0.26}
{"conformer": "4", "shape": "C1-C2-C4-C5 -89°; C2-C4-C5-C6 160°; C4-C5-C6-C7 -144°; C2-C4-C9-O10 -154°; C4-C9-O11-H21 -10°; hydrogen bond O11-H···O3 1.75 Å", "delta_e_kcal_per_mol": 0.56}
{"conformer": "5", "shape": "C1-C2-C4-C5 178°; C2-C4-C5-C6 -72°; C4-C5-C6-C7 -147°; C2-C4-C9-O10 20°; C4-C9-O11-H21 -173°", "delta_e_kcal_per_mol": 0.69}